Tautomeric equilibria, computed (isolated molecules, 298.15 K, ±0.4 kcal/mol)

tautomer A	tautomer B	ΔH (A to B) (kcal/mol)	ΔG (A to B) (kcal/mol)	B at equilibrium (%)
CC(=O)OCPC(=O)O	C=C(O)OCPC(=O)O	25.9	26.5	<1
CC(=O)OPCC(C)C	C=C(O)OPCC(C)C	26.0	26.1	<1